Conformers of COc1ccc(CC(=O)C(=O)CC(C)C)cc1, computed (isolated molecules, atoms numbered as in the SMILES, hydrogens last, from a machine-learned potential, ±0.1 kcal/mol)

conformer: shape, energy above the lowest (kcal/mol)
1: C1-O2-C3-C4 -1°; C5-C6-C7-C8 -81°; C6-C7-C8-O9 102°; C7-C8-C10-O11 -20°; C8-C10-C12-C13 -102°, 0.00
2: C1-O2-C3-C4 179°; C5-C6-C7-C8 79°; C6-C7-C8-O9 -106°; C7-C8-C10-O11 25°; C8-C10-C12-C13 166°, 0.39
3: C1-O2-C3-C4 1°; C5-C6-C7-C8 -77°; C6-C7-C8-O9 106°; C7-C8-C10-O11 -25°; C8-C10-C12-C13 -168°, 0.48
4: C1-O2-C3-C4 1°; C5-C6-C7-C8 -78°; C6-C7-C8-O9 105°; C7-C8-C10-O11 -26°; C8-C10-C12-C13 170°, 0.60
5: C1-O2-C3-C4 1°; C5-C6-C7-C8 -99°; C6-C7-C8-O9 -105°; C7-C8-C10-O11 23°; C8-C10-C12-C13 -124°, 1.23